Bond lengths and angles of CSC#C[C@H](CN)[C@@H](c1nnsc1N)n1nnnc1Cl, calculated (isolated molecules, atoms numbered as in the SMILES, hydrogens last)

bond	length (Å)
C1-S2	1.811
S2-C3	1.683
C3#C4	1.213
C4-C5	1.462
C5-C6	1.534
C6-N7	1.456
C5-C8	1.548
C8-C9	1.497
C9:N10	1.364
N10:N11	1.279
N11:S12	1.703
S12:C13	1.703
C13-N14	1.373
C8-N15	1.461
N15:N16	1.344
N16:N17	1.292
N17:N18	1.353
N18:C19	1.314
C19-Cl20	1.683
C13:C9	1.386
C19:N15	1.340

angle	value (degrees)
C1-S2-C3	99.7
S2-C3-C4	179.8
C3-C4-C5	173.4
C4-C5-C6	111.0
C4-C5-C8	110.0
C6-C5-C8	109.1
C5-C6-N7	109.9
C5-C8-C9	112.8
C5-C8-N15	109.8
C9-C8-N15	112.6
C8-C9-N10	117.7
C8-C9-C13	128.4
N10-C9-C13	113.7
C9-N10-N11	115.5